Computed conformers of C=C[C@@H](OC(C)=O)S/C=C\[S@](C)=O (isolated molecules, atoms numbered as in the SMILES, hydrogens last, ±0.4 kJ/mol):

| conformer | shape | energy above the lowest (kJ/mol) |
| --- | --- | --- |
| 1 | C1-C2-C3-O4 -3°; C2-C3-O4-C5 -154°; C3-O4-C5-C6 -175°; C2-C3-S8-C9 -56°; C3-S8-C9-C10 -163° | 0.00 |
| 2 | C1-C2-C3-O4 -7°; C2-C3-O4-C5 -156°; C3-O4-C5-C6 -178°; C2-C3-S8-C9 140°; C3-S8-C9-C10 -164° | 1.20 |
| 3 | C1-C2-C3-O4 -11°; C2-C3-O4-C5 -165°; C3-O4-C5-C6 -180°; C2-C3-S8-C9 142°; C3-S8-C9-C10 -83° | 7.44 |
| 4 | C1-C2-C3-O4 132°; C2-C3-O4-C5 -156°; C3-O4-C5-C6 -179°; C2-C3-S8-C9 77°; C3-S8-C9-C10 133° | 9.05 |
| 5 | C1-C2-C3-O4 129°; C2-C3-O4-C5 -149°; C3-O4-C5-C6 -177°; C2-C3-S8-C9 77°; C3-S8-C9-C10 -163° | 9.63 |